**Conformers (calculated, gas phase, atoms numbered as in the SMILES, hydrogens last, ±0.1 kcal/mol)**

**O=C(CNC(=O)[C@@]1(C(F)F)CNCN1)c1cnc[nH]1**

conformer: shape | ΔE (kcal/mol)
- 1: O1-C2-C3-N4 151°; C2-C3-N4-C5 -63°; C3-N4-C5-O6 -7°; N4-C5-C7-C8 115°; C5-C7-C8-F9 179°; hydrogen bond N4-H···N14 2.17 Å | 0.00
- 2: O1-C2-C3-N4 4°; C2-C3-N4-C5 179°; C3-N4-C5-O6 -3°; N4-C5-C7-C8 -57°; C5-C7-C8-F9 -51°; hydrogen bond N14-H···O6 2.18 Å | 1.29
- 3: O1-C2-C3-N4 9°; C2-C3-N4-C5 73°; C3-N4-C5-O6 11°; N4-C5-C7-C8 -49°; C5-C7-C8-F9 -52° | 1.96
- 4: O1-C2-C3-N4 -6°; C2-C3-N4-C5 176°; C3-N4-C5-O6 3°; N4-C5-C7-C8 150°; C5-C7-C8-F9 79° | 2.76
- 5: O1-C2-C3-N4 110°; C2-C3-N4-C5 107°; C3-N4-C5-O6 -4°; N4-C5-C7-C8 -54°; C5-C7-C8-F9 72°; hydrogen bond N14-H···O6 2.07 Å; hydrogen bond N19-H···O6 1.87 Å | 2.83

**CNc1cc(Sc2cc(F)[nH]n2)ccn1**

- 1: C1-N2-C3-C4 168°; C4-C5-S6-C7 11°; C5-S6-C7-C8 81° | 0.00
- 2: C1-N2-C3-C4 168°; C4-C5-S6-C7 163°; C5-S6-C7-C8 -75° | 0.23
- 3: C1-N2-C3-C4 167°; C4-C5-S6-C7 -159°; C5-S6-C7-C8 73° | 0.27

**C=CCC(=O)OP(=O)(O)O**

- 1: C1-C2-C3-C4 126°; C2-C3-C4-O5 4°; C3-C4-O6-P7 169°; C4-O6-P7-O8 -79°; O6-P7-O9-H16 114°; hydrogen bond O10-H···O5 2.00 Å | 0.00
- 2: C1-C2-C3-C4 119°; C2-C3-C4-O5 -123°; C3-C4-O6-P7 173°; C4-O6-P7-O8 167°; O6-P7-O9-H16 -42°; hydrogen bond O9-H···O5 1.89 Å | 0.05
- 3: C1-C2-C3-C4 127°; C2-C3-C4-O5 9°; C3-C4-O6-P7 -165°; C4-O6-P7-O8 75°; O6-P7-O9-H16 58°; hydrogen bond O9-H···O5 2.04 Å | 1.27
- 4: C1-C2-C3-C4 126°; C2-C3-C4-O5 10°; C3-C4-O6-P7 -180°; C4-O6-P7-O8 -180°; O6-P7-O9-H16 56°; hydrogen bond O9-H···O5 2.20 Å; hydrogen bond O10-H···O5 2.19 Å | 1.44
- 5: C1-C2-C3-C4 127°; C2-C3-C4-O5 2°; C3-C4-O6-P7 167°; C4-O6-P7-O8 -75°; O6-P7-O9-H16 -70°; hydrogen bond O10-H···O5 2.04 Å | 1.49

**CC[C@@H]1S[C@@H](CO)[C@@H](C(F)F)CC[C@H](NC(C)=O)[C@@H]1C#N**

- 1: C1-C2-C3-S4 -64°; S4-C5-C6-O7 -63°; C5-C6-O7-H31 62°; C5-C8-C9-F10 -179°; C13-C14-N15-C16 164° | 0.00
- 2: C1-C2-C3-S4 73°; S4-C5-C6-O7 -66°; C5-C6-O7-H31 -42°; C5-C8-C9-F10 179°; C13-C14-N15-C16 158° | 1.06
- 3: C1-C2-C3-S4 -62°; S4-C5-C6-O7 -58°; C5-C6-O7-H31 49°; C5-C8-C9-F10 -162°; C13-C14-N15-C16 161° | 1.09
- 4: C1-C2-C3-S4 -160°; S4-C5-C6-O7 -77°; C5-C6-O7-H31 54°; C5-C8-C9-F10 180°; C13-C14-N15-C16 88° | 1.38
- 5: C1-C2-C3-S4 -57°; S4-C5-C6-O7 173°; C5-C6-O7-H31 168°; C5-C8-C9-F10 78°; C13-C14-N15-C16 159° | 1.66

**O=C(O)/C=C/C=C/C=C/c1ccco1**

- 1: O1-C2-O3-H15 0°; O1-C2-C4-C5 1°; C4-C5-C6-C7 -180°; C6-C7-C8-C9 -180°; C8-C9-C10-C11 -180° | 0.00
- 2: O1-C2-O3-H15 0°; O1-C2-C4-C5 180°; C4-C5-C6-C7 -180°; C6-C7-C8-C9 180°; C8-C9-C10-C11 180° | 0.37
- 3: O1-C2-O3-H15 0°; O1-C2-C4-C5 0°; C4-C5-C6-C7 -180°; C6-C7-C8-C9 180°; C8-C9-C10-C11 0° | 1.27
- 4: O1-C2-O3-H15 0°; O1-C2-C4-C5 180°; C4-C5-C6-C7 -180°; C6-C7-C8-C9 180°; C8-C9-C10-C11 0° | 1.62
- 5: O1-C2-O3-H15 0°; O1-C2-C4-C5 -1°; C4-C5-C6-C7 18°; C6-C7-C8-C9 -179°; C8-C9-C10-C11 -180° | 3.26

**O=C(O)/C=C/C=C/C=C\c1ccco1**

- 1: O1-C2-O3-H15 0°; O1-C2-C4-C5 0°; C4-C5-C6-C7 -180°; C6-C7-C8-C9 -180°; C8-C9-C10-C11 -180° | 0.00
- 2: O1-C2-O3-H15 0°; O1-C2-C4-C5 -180°; C4-C5-C6-C7 -180°; C6-C7-C8-C9 179°; C8-C9-C10-C11 180° | 0.34
- 3: O1-C2-O3-H15 0°; O1-C2-C4-C5 0°; C4-C5-C6-C7 180°; C6-C7-C8-C9 -174°; C8-C9-C10-C11 24° | 1.32
- 4: O1-C2-O3-H15 0°; O1-C2-C4-C5 179°; C4-C5-C6-C7 19°; C6-C7-C8-C9 180°; C8-C9-C10-C11 -179° | 3.42
- 5: O1-C2-O3-H15 0°; O1-C2-C4-C5 1°; C4-C5-C6-C7 21°; C6-C7-C8-C9 -172°; C8-C9-C10-C11 23° | 4.45